**Computed reaction energies (gas phase, 298.15 K, ±0.6 kcal/mol)**

| reaction | type | ΔH (kcal/mol) | ΔG (kcal/mol) |
| --- | --- | --- | --- |
| CCC1CC(C)C(=O)O1 + C (methane) -> CC (ethane) + CC1CC(C)C(=O)O1 | exchange of groups with methane | 2.8 | 2.0 |
| CCC1CC(C)C(=O)O1 + ClCl (chlorine) -> CCC1(Cl)CC(C)C(=O)O1 + Cl (hydrogen chloride) | chlorination of a saturated carbon | -32.9 | -31.9 |
| CCC1CC(C)C(=O)O1 + ClCl (chlorine) -> CCC1CC(C)(Cl)C(=O)O1 + Cl (hydrogen chloride) | chlorination of a saturated carbon | -29.2 | -28.3 |